## Bonds broken and formed (calculated, gas phase, 298.15 K, bond dissociation enthalpies in kJ/mol, machine-learned potential, ±2 kJ/mol)

COOC(=O)Cc1ccc(C)cc1 + hydrogen, [H][H] → methanol, CO + Cc1ccc(CC(=O)O)cc1
Broken: O-O in COOC(=O)Cc1ccc(C)cc1 154, H-H in hydrogen, [H][H] 435
Formed: O-H in methanol, CO 438, O-H in Cc1ccc(CC(=O)O)cc1 456
ΔH = 589 - 894 = -305 kJ/mol